Reaction energies, computed (isolated molecules, 298.15 K, ±0.6 kcal/mol)

reaction: ΔH (kcal/mol); ΔG (kcal/mol)
CC=C(O)CC(F)(F)F + O → CC(O)C(O)CC(F)(F)F: -8.9; 3.2
CC=C(O)CC(F)(F)F + C → CC=CO + CCC(F)(F)F: 4.7; 2.2
CC=C(O)CC(F)(F)F + Cl → CCC(O)(Cl)CC(F)(F)F: -13.0; -1.2
CC=C(O)CC(F)(F)F + ClCl → OC(=CCCl)CC(F)(F)F + Cl: -27.5; -26.8
COCC(=O)NCN + C → CCOC + NCNC=O: 8.8; 6.9
COCC(=O)NCN + ClCl → COC(Cl)C(=O)NCN + Cl: -30.2; -29.4
COCC(=O)NCN + O → COCC(=O)O + NCN: 10.0; 9.1
CC(CC#N)[N+](=O)[O-] + 3 [H][H] → CC(N)CC#N + 2 O: -106.4; -102.8
CC(CC#N)[N+](=O)[O-] + C → CC#N + CC(C)[N+](=O)[O-]: -1.3; -2.5
CC(CC#N)[N+](=O)[O-] + ClCl → N#CCC(CCl)[N+](=O)[O-] + Cl: -25.4; -24.6
CC(CC#N)[N+](=O)[O-] + ClCl → CC(C(Cl)C#N)[N+](=O)[O-] + Cl: -22.1; -21.5
CC#CCC(N)(O)SC + ClCl → CC#CCC(N)(O)SCCl + Cl: -27.8; -26.9
CC#CCC(N)(O)SC + [H][H] → CC=CCC(N)(O)SC: -38.8; -29.6
CC#CCC(N)(O)SC + OO → CC#CCC(N)(O)S(C)=O + O: -55.2; -53.4
CC#CCC(N)(O)SC + ClCl → CC#CC(Cl)C(N)(O)SC + Cl: -26.6; -25.9
O=C(CS)OP(=O)(O)O + C → CCS + O=COP(=O)(O)O: 8.2; 6.0
O=C(CS)OP(=O)(O)O + C → CC(=O)OP(=O)(O)O + CS: 0.2; -2.3
O=C(CS)OP(=O)(O)O + ClCl → O=C(OP(=O)(O)O)C(S)Cl + Cl: -23.6; -22.7
O=C(CS)OP(=O)(O)O + O → O=C(O)CS + O=P(O)(O)O: -4.0; -5.8
OCOC=CC(F)(F)F + O → OCOCC(O)C(F)(F)F: -8.8; 3.3
OCOC=CC(F)(F)F + O → OCOC(O)CC(F)(F)F: -17.1; -5.6
OCOC=CC(F)(F)F + Br → OCOCC(Br)C(F)(F)F: -10.4; 0.5
OCOC=CC(F)(F)F + BrBr → OCOC(Br)C(Br)C(F)(F)F: -20.5; -8.7